Conformers, computed (isolated molecules, atoms numbered as in the SMILES, hydrogens last, from a machine-learned potential, ±0.1 kcal/mol)

**O=C(N[C@]1(COc2ncns2)CCN1)[C@H]1OC[C@H]2CCCN[C@@H]2S1**

| conformer | shape | ΔE (kcal/mol) |
| --- | --- | --- |
| 1 | O1-C2-N3-C4 3°; C2-N3-C4-C5 -179°; N3-C4-C5-O6 65°; C4-C5-O6-C7 -96°; C5-O6-C7-N8 4°; hydrogen bond N3-H···N8 2.10 Å | 0.00 |
| 2 | O1-C2-N3-C4 -7°; C2-N3-C4-C5 73°; N3-C4-C5-O6 -180°; C4-C5-O6-C7 -178°; C5-O6-C7-N8 1° | 0.03 |
| 3 | O1-C2-N3-C4 4°; C2-N3-C4-C5 -80°; N3-C4-C5-O6 -176°; C4-C5-O6-C7 -96°; C5-O6-C7-N8 -14° | 1.59 |
| 4 | O1-C2-N3-C4 -9°; C2-N3-C4-C5 75°; N3-C4-C5-O6 179°; C4-C5-O6-C7 -179°; C5-O6-C7-N8 1° | 2.93 |

**O=C(N[C@]1(COc2ncns2)CCN1)[C@@H]1OC[C@H]2CCCN[C@H]2S1**

| conformer | shape | ΔE (kcal/mol) |
| --- | --- | --- |
| 1 | O1-C2-N3-C4 -8°; C2-N3-C4-C5 -61°; N3-C4-C5-O6 -33°; C4-C5-O6-C7 -81°; C5-O6-C7-N8 172° | 0.00 |
| 2 | O1-C2-N3-C4 4°; C2-N3-C4-C5 -174°; N3-C4-C5-O6 -47°; C4-C5-O6-C7 -93°; C5-O6-C7-N8 -3° | 2.75 |
| 3 | O1-C2-N3-C4 -10°; C2-N3-C4-C5 74°; N3-C4-C5-O6 -174°; C4-C5-O6-C7 -94°; C5-O6-C7-N8 6°; hydrogen bond N14-H···N8 2.27 Å | 3.34 |
| 4 | O1-C2-N3-C4 -11°; C2-N3-C4-C5 75°; N3-C4-C5-O6 -174°; C4-C5-O6-C7 -95°; C5-O6-C7-N8 7°; hydrogen bond N14-H···N8 2.26 Å | 3.43 |
| 5 | O1-C2-N3-C4 9°; C2-N3-C4-C5 65°; N3-C4-C5-O6 68°; C4-C5-O6-C7 -97°; C5-O6-C7-N8 -9° | 4.40 |

**CC(=O)Cc1cc(Cl)nc(Br)n1**

| conformer | shape | ΔE (kcal/mol) |
| --- | --- | --- |
| 1 | C1-C2-C4-C5 -87°; C2-C4-C5-C6 -92° | 0.00 |
| 2 | C1-C2-C4-C5 85°; C2-C4-C5-C6 88° | 0.02 |
| 3 | C1-C2-C4-C5 -154°; C2-C4-C5-C6 -67° | 0.38 |
| 4 | C1-C2-C4-C5 35°; C2-C4-C5-C6 -121° | 1.29 |

**COC(=O)[C@H]1CCC[C@@H](F)O1**

| conformer | shape | ΔE (kcal/mol) |
| --- | --- | --- |
| 1 | C1-O2-C3-O4 -4°; O2-C3-C5-C6 -173°; C3 on C5 axial; F10 on C9 axial | 0.00 |
| 2 | C1-O2-C3-O4 2°; O2-C3-C5-C6 4°; C3 on C5 axial; F10 on C9 axial | 2.11 |
| 3 | C1-O2-C3-O4 1°; O2-C3-C5-C6 -94°; C3 on C5 equatorial; F10 on C9 equatorial | 2.52 |
| 4 | C1-O2-C3-O4 -2°; O2-C3-C5-C6 -168°; C3 on C5 equatorial; F10 on C9 equatorial | 2.63 |
| 5 | C1-O2-C3-O4 -2°; O2-C3-C5-C6 -146° | 3.97 |

**c1cnc(CCC[C@H]2CCCS2)cn1**

| conformer | shape | ΔE (kcal/mol) |
| --- | --- | --- |
| 1 | N3-C4-C5-C6 62°; C4-C5-C6-C7 63°; C5-C6-C7-C8 180°; C6-C7-C8-C9 178° | 0.00 |
| 2 | N3-C4-C5-C6 -74°; C4-C5-C6-C7 178°; C5-C6-C7-C8 -180°; C6-C7-C8-C9 178° | 0.18 |
| 3 | N3-C4-C5-C6 76°; C4-C5-C6-C7 -176°; C5-C6-C7-C8 -56°; C6-C7-C8-C9 -174° | 0.30 |
| 4 | N3-C4-C5-C6 -66°; C4-C5-C6-C7 -67°; C5-C6-C7-C8 177°; C6-C7-C8-C9 64° | 0.63 |
| 5 | N3-C4-C5-C6 -99°; C4-C5-C6-C7 63°; C5-C6-C7-C8 178°; C6-C7-C8-C9 179° | 0.72 |

**CS[P@H]Cc1cccs1**

| conformer | shape | ΔE (kcal/mol) |
| --- | --- | --- |
| 1 | C1-S2-P3-C4 -100°; S2-P3-C4-C5 67°; P3-C4-C5-C6 -101° | 0.00 |
| 2 | C1-S2-P3-C4 -102°; S2-P3-C4-C5 72°; P3-C4-C5-C6 77° | 0.35 |
| 3 | C1-S2-P3-C4 57°; S2-P3-C4-C5 -164°; P3-C4-C5-C6 -79° | 1.38 |
| 4 | C1-S2-P3-C4 -111°; S2-P3-C4-C5 -164°; P3-C4-C5-C6 -74° | 1.44 |
| 5 | C1-S2-P3-C4 55°; S2-P3-C4-C5 -168°; P3-C4-C5-C6 94° | 1.50 |